Distorted molecules, calculated forces (kcal/mol/Å, ±0.2) and positions (Å). Atoms in the order of the SMILES, hydrogens last

## CC(=O)C/N=C\C=C\C(C)C

Energy above the relaxed shape: 6.9 kcal/mol

{"atoms": ["C", "C", "O", "C", "N", "C", "C", "C", "C", "C", "C", "H", "H", "H", "H", "H", "H", "H", "H", "H", "H", "H", "H", "H", "H", "H"],
 "forces": [[-106.0, -11.8, -48.5], [18.8, 18.5, 16.6], [-0.5, -8.1, -3.7], [-0.2, 6.3, 3.1], [0.9, 1.2, 1.1], [-0.2, -0.6, -0.6], [-0.1, 0.3, 0.0], [-0.1, 0.0, 0.0], [0.4, 0.3, -0.4], [0.3, 0.3, 0.1], [0.1, -0.7, 0.1], [49.8, 7.8, 23.1], [12.3, -15.1, 20.4], [24.1, 0.7, -12.8], [0.3, 0.1, 0.4], [0.8, 0.7, 0.9], [-0.3, 0.1, 0.1], [0.0, -0.3, 0.1], [-0.2, 0.1, 0.1], [0.0, 0.0, 0.1], [0.0, 0.1, 0.0], [0.1, -0.2, 0.0], [-0.3, -0.1, 0.2], [0.0, 0.1, 0.3], [0.0, 0.1, 0.0], [-0.1, 0.2, -0.3]],
 "positions": [[-3.364, -2.236, -2.593], [-3.453, -0.902, -1.987], [-4.38, -0.126, -2.08], [-2.245, -0.513, -1.15], [-1.072, -1.315, -1.449], [0.025, -1.017, -0.866], [0.273, 0.045, 0.105], [1.493, 0.238, 0.624], [1.85, 1.293, 1.622], [2.41, 0.652, 2.89], [2.865, 2.264, 1.019], [-4.43, -2.426, -3.097], [-3.232, -3.027, -1.906], [-2.667, -2.3, -3.383], [-2.548, -0.64, -0.105], [-2.078, 0.554, -1.309], [0.888, -1.631, -1.119], [-0.546, 0.685, 0.409], [2.305, -0.413, 0.304], [0.942, 1.845, 1.875], [2.664, 1.416, 3.625], [3.319, 0.092, 2.663], [1.694, -0.033, 3.339], [3.135, 3.034, 1.741], [3.777, 1.733, 0.739], [2.469, 2.748, 0.129]]}

## C=CO[C@@H](/C=C\CF)CC(C)=O

Energy above the relaxed shape: 87.8 kcal/mol

{"atoms": ["C", "C", "O", "C", "C", "C", "C", "F", "C", "C", "C", "O", "H", "H", "H", "H", "H", "H", "H", "H", "H", "H", "H", "H", "H"],
 "forces": [[-24.1, 97.5, 86.9], [102.0, 95.6, 68.8], [47.7, -35.0, -54.7], [-1.8, -82.7, 2.9], [181.0, 4.5, 31.6], [-158.1, 10.6, -102.9], [-133.9, 23.6, -63.9], [33.5, -26.7, -5.2], [-81.6, -7.5, 94.8], [-130.2, 58.9, 54.3], [87.6, 73.8, -127.2], [35.4, -24.6, -13.9], [13.5, -47.9, -36.7], [-70.9, -34.3, -33.5], [-49.7, -38.8, -12.5], [23.5, 3.2, -18.4], [-7.1, 15.5, -1.9], [19.5, -38.1, 56.9], [31.9, -24.7, 58.3], [39.2, 36.8, 16.5], [68.8, 42.9, -89.1], [-3.6, -13.3, -20.9], [-7.8, 11.6, 43.2], [-34.8, -65.4, 7.9], [19.8, -35.6, 58.7]],
 "positions": [[-0.703, 1.967, 1.71], [0.514, 1.776, 1.348], [0.975, 0.936, 0.507], [0.045, 0.186, -0.17], [-0.7, 0.926, -1.238], [-1.896, 0.764, -1.505], [-2.78, -0.165, -0.82], [-3.938, 0.71, -0.39], [0.921, -1.085, -0.812], [1.617, -1.921, 0.276], [2.991, -1.787, 0.556], [0.774, -2.299, 1.111], [-0.951, 2.844, 2.453], [-1.439, 1.621, 1.131], [1.417, 2.448, 1.753], [-0.69, -0.234, 0.584], [0.003, 1.451, -1.871], [-2.351, 1.358, -2.456], [-2.528, -0.676, 0.017], [-3.386, -0.944, -1.468], [1.556, -0.72, -1.457], [0.121, -1.686, -1.181], [3.474, -2.168, -0.458], [3.402, -0.622, 0.505], [3.42, -2.285, 1.323]]}